Calculated geometry (gas phase, Å, at the energy minimum):

43
C17H22F3N
H 1.411 -0.007 2.341
C -1.760 0.865 4.338
C -1.052 -0.662 -0.537
H -2.527 1.701 2.531
H -2.471 1.593 0.302
H -1.528 -2.642 -1.169
H 1.804 -1.519 -3.594
F -1.061 -0.210 -3.567
H -0.778 -0.059 6.012
C 0.898 0.910 -1.173
C 0.414 -0.120 4.219
F -0.418 -1.856 -4.792
H -1.673 -0.123 -1.253
H 0.033 -2.514 -0.407
H -1.682 -0.865 0.332
C 0.500 0.214 2.877
H 3.399 -1.513 -1.713
H 2.037 -1.663 -0.525
F -2.119 -2.084 -3.493
H 1.249 -0.620 4.690
C 1.366 -1.356 -2.618
H 2.524 1.513 0.120
C 0.026 -2.042 -2.484
H 2.401 0.530 -2.662
C 0.087 0.241 -0.053
C 1.745 -0.034 -2.010
N -0.439 1.247 0.882
C -1.492 2.085 0.346
H 0.200 1.399 -1.860
C 1.836 1.970 -0.594
C -0.557 0.875 2.226
C -0.897 -1.541 -3.579
H 0.175 -3.096 -2.737
H 2.428 2.426 -1.387
C -1.689 1.196 2.987
H 0.778 -0.370 0.524
C -0.718 0.200 4.965
H 1.287 2.750 -0.074
H -2.650 1.126 4.895
C -0.639 -2.015 -1.109
H -1.223 2.391 -0.662
C 2.363 -1.306 -1.490
H -1.587 2.982 0.955
SMILES: C[C@H]1[C@H]2C[C@H]2[C@H](C(F)(F)F)CC[C@@H]1N(C)c1ccccc1

43
C17H22F3N
H 2.556 1.616 -0.359
F -4.678 1.452 1.088
H -2.193 -0.534 3.558
C 2.515 -2.783 -3.195
N 1.379 0.086 -1.150
C 1.389 -1.160 -1.770
H -0.563 -1.832 -1.095
C 0.045 1.909 -0.154
C -1.002 -0.667 1.676
C 2.503 -1.565 -2.529
C 0.380 -0.318 1.119
H -0.786 2.343 1.799
F -3.433 2.650 2.375
C 1.433 -3.651 -3.125
H 1.449 -4.599 -3.641
C -1.679 0.050 2.810
C 0.308 -2.058 -1.689
C 0.279 0.404 -0.244
C -2.273 0.117 1.430
C 0.336 -3.273 -2.362
H 1.357 -0.221 3.040
H 2.318 0.440 1.722
C -1.112 2.314 0.761
H -1.393 3.336 0.509
H 0.933 2.430 0.202
H -0.610 0.008 -0.733
H 3.406 0.081 -0.535
H 0.979 1.367 2.388
H -2.548 1.203 -0.394
H 0.836 -1.283 0.886
H -1.184 -1.734 1.673
C -2.348 1.422 0.659
C -3.566 2.197 1.122
C 1.308 0.363 2.121
H 3.364 -0.923 -2.618
F -3.795 3.265 0.343
H -0.517 -3.932 -2.276
H -0.143 2.268 -1.167
H -1.205 0.942 3.193
H -3.148 -0.501 1.278
H 3.389 -3.052 -3.773
C 2.662 0.742 -0.991
H 3.052 1.078 -1.952
SMILES: C[C@H]1[C@H]2C[C@H]2[C@@H](C(F)(F)F)CC[C@H]1N(C)c1ccccc1

43
C17H22F3N
H 1.115 -4.425 3.864
N -0.729 -1.589 -0.225
H 1.634 -0.808 -0.473
C 1.746 1.314 -0.418
C 2.243 3.701 -0.876
C 1.284 2.561 -1.163
H -1.238 -3.189 -1.454
H -0.827 -0.928 2.357
C 0.855 -4.332 1.733
H 1.655 1.465 0.660
H -2.926 0.414 0.617
C 0.390 -3.589 0.650
H 0.038 -2.217 4.232
H 0.504 -3.993 -0.343
H -1.368 3.685 0.845
C 0.749 -3.849 3.028
H 2.809 1.186 -0.619
C -0.126 3.038 -0.892
C -0.376 -0.159 -0.251
H -1.256 -1.612 -2.233
H -0.357 0.163 0.789
H -0.329 3.984 -1.375
C -1.465 0.658 -0.956
H 1.001 -0.039 -1.918
C -0.719 -2.234 -1.521
C -2.852 0.252 -0.460
H -3.620 0.855 -0.944
H 1.313 -5.295 1.550
F 2.270 4.028 0.422
C -0.208 -2.337 0.843
H -3.058 -0.798 -0.652
H -2.215 2.651 -1.222
C -0.327 -1.866 2.162
H 1.387 2.377 -2.237
F 1.919 4.812 -1.554
H 0.288 -2.417 -1.917
C 0.150 -2.607 3.230
F 3.500 3.393 -1.230
C -1.346 2.164 -0.796
H -0.312 2.247 1.171
C -0.818 2.853 0.434
H -1.406 0.453 -2.031
C 1.031 0.032 -0.827
SMILES: C[C@H]1[C@H]2C[C@H]2[C@@H](C(F)(F)F)CC[C@@H]1N(C)c1ccccc1

43
C17H22F3N
C 3.268 2.905 -2.791
H -2.640 0.769 0.528
H 1.496 0.237 2.357
C 1.156 -1.919 0.143
H -3.017 -1.605 2.366
C 1.938 1.648 -0.625
N 1.293 1.069 0.459
F -4.258 -0.875 -0.545
H 3.774 3.383 -3.617
H 3.818 1.943 0.403
H 0.986 -2.042 1.213
C 1.952 2.475 -2.914
H 1.422 2.615 -3.846
H -1.100 -2.430 1.333
H -1.904 -0.770 -1.088
C -4.248 -1.263 0.741
C -2.873 -1.217 1.355
C 2.099 0.756 1.621
H -2.805 0.742 2.266
H -1.201 -3.734 -0.629
C 3.272 2.080 -0.517
H -2.750 -2.971 -1.206
H 0.277 1.534 -2.018
H 2.957 0.122 1.377
H 2.475 1.670 2.085
H 1.097 -2.904 -0.322
C -1.841 -2.863 -0.634
C 0.164 -0.963 -0.504
C -1.841 -2.058 0.640
C 1.295 1.855 -1.862
F -4.765 -2.496 0.777
C 0.017 0.384 0.257
C -0.799 0.334 1.574
C 3.916 2.700 -1.581
H -0.445 -0.458 2.238
H -0.573 1.039 -0.389
H 4.941 3.020 -1.454
H 0.544 -0.724 -1.501
C -2.334 0.230 1.427
F -5.101 -0.459 1.392
C -1.246 -1.481 -0.602
H -0.587 1.276 2.082
H 2.173 -1.554 0.011
SMILES: C[C@H]1[C@H]2C[C@@H]2[C@H](C(F)(F)F)CC[C@H]1N(C)c1ccccc1

33
C12H16N2O2S
C 1.298 2.749 -2.253
H 1.905 1.981 -2.728
O -0.857 -4.398 3.137
O -1.279 -2.197 4.224
H 1.504 -2.059 4.226
N 0.276 -0.159 -1.671
C -0.727 1.919 -3.461
H 1.317 3.646 -2.872
H 1.056 -3.582 5.050
H -1.763 1.589 -3.374
H -0.853 1.782 0.591
C -0.985 3.355 -1.431
H -0.698 2.800 -4.102
N -0.486 1.004 0.074
H 1.810 -3.638 3.430
H -1.014 4.229 -2.080
H -2.012 3.027 -1.267
C -0.146 2.262 -2.090
C 0.231 -2.971 0.753
C -0.522 -0.871 1.775
C 1.153 -3.078 4.090
C -0.239 -2.228 1.849
H 0.398 -4.031 0.877
C 0.445 -2.360 -0.470
C 0.172 -0.994 -0.576
H -0.905 -0.343 2.636
C -0.307 -0.280 0.537
S -0.471 -3.042 3.392
H -0.558 3.678 -0.479
H 0.798 -2.917 -1.325
H -0.155 1.120 -3.927
H 1.741 2.991 -1.286
C -0.126 1.015 -1.249
SMILES: CC(C)(C)c1nc2ccc(S(C)(=O)=O)cc2[nH]1